Computed tautomers (isolated molecules, 298.15 K, ±2 kJ/mol)

tautomer A,tautomer B,ΔH (A to B) (kJ/mol),ΔG (A to B) (kJ/mol)
O=C(O)C(CCCl)C(F)(F)F,OC(O)=C(CCCl)C(F)(F)F,85.7,85.1
CSc1cccc(C(=O)CC2CC2)c1,CSc1cccc(C(O)=CC2CC2)c1,38.1,38.9
CC(=O)c1cccc(C=CCCl)c1,C=C(O)c1cccc(C=CCCl)c1,51.3,52.4
C=CC(=O)OC[N+](=O)[O-],C=CC(=O)OC=[N+]([O-])O,67.9,65.6